# Effects of one substituent (computed, gas phase, 298.15 K, ±0.02 eV)

## Bond dissociation enthalpy

| substituent | molecule | product | bond dissociation enthalpy (eV) |
| --- | --- | --- | --- |
| bromo | NC(CBr)c1ccccc1 | N[C](CBr)c1ccccc1 + [H] | 3.442 |
| acetamido | CC(=O)NCC(N)c1ccccc1 | CC(=O)NC[C](N)c1ccccc1 + [H] | 3.463 |
| nitro | NC(C[N+](=O)[O-])c1ccccc1 | N[C](C[N+](=O)[O-])c1ccccc1 + [H] | 3.478 |
| H | CC(N)c1ccccc1 | C[C](N)c1ccccc1 + [H] | 3.507 |
| 4-methoxyphenyl | COc1ccc(CC(N)c2ccccc2)cc1 | COc1ccc(C[C](N)c2ccccc2)cc1 + [H] | 3.541 |
| 4-aminophenyl | Nc1ccc(CC(N)c2ccccc2)cc1 | N[C](Cc1ccc(N)cc1)c1ccccc1 + [H] | 3.549 |
| formyl | NC(CC=O)c1ccccc1 | N[C](CC=O)c1ccccc1 + [H] | 3.578 |

| substituent | molecule | product | bond dissociation enthalpy (eV) |
| --- | --- | --- | --- |
| bromo | NC(CO)CBr | NC([CH]O)CBr + [H] | 4.047 |
| chloro | NC(CO)CCl | NC([CH]O)CCl + [H] | 4.055 |
| nitro | NC(CO)C[N+](=O)[O-] | NC([CH]O)C[N+](=O)[O-] + [H] | 4.059 |
| ethyl | CCCC(N)CO | CCCC(N)[CH]O + [H] | 4.063 |
| H | CC(N)CO | CC(N)[CH]O + [H] | 4.066 |
| methoxy | COCC(N)CO | COCC(N)[CH]O + [H] | 4.067 |
| 4-fluorophenyl | NC(CO)Cc1ccc(F)cc1 | NC([CH]O)Cc1ccc(F)cc1 + [H] | 4.092 |
| trifluoromethyl | NC(CO)CC(F)(F)F | NC([CH]O)CC(F)(F)F + [H] | 4.102 |
| hydroxymethyl | NC(CO)CCO | NC([CH]O)CCO + [H] | 4.122 |
| acetamido | CC(=O)NCC(N)CO | CC(=O)NCC(N)[CH]O + [H] | 4.149 |

## Deprotonation enthalpy

| substituent | molecule | product | deprotonation enthalpy (eV) |
| --- | --- | --- | --- |
| 4-nitrophenyl | O=[N+]([O-])c1ccc(NC(=S)NS)cc1 | O=[N+]([O-])c1ccc([N-]C(=S)NS)cc1 | 14.013 |
| 4-cyanophenyl | N#Cc1ccc(NC(=S)NS)cc1 | N#Cc1ccc([N-]C(=S)NS)cc1 | 14.070 |
| 4-aminophenyl | Nc1ccc(NC(=S)NS)cc1 | Nc1ccc([N-]C(=S)NS)cc1 | 14.607 |
| silyl | [SiH3]NC(=S)NS | [SiH3][N-]C(=S)NS | 14.696 |
| aminomethyl | NCNC(=S)NS | NC[N-]C(=S)NS | 14.783 |
| H | NC(=S)NS | [NH-]C(=S)NS | 14.881 |